# Bond strengths, calculated (gas phase, 298.15 K, from a machine-learned potential, ±2 kJ/mol)

## CC(C)c1nccc(N)n1

| bond | radicals formed | bond dissociation enthalpy (kJ/mol) |
| --- | --- | --- |
| C-C | methyl radical, [CH3] + C[CH]c1nccc(N)n1 | 328.1 |
| C-C | isopropyl radical, C[CH]C + Nc1ccn[c]n1 | 417.8 |
| C-N | CC(C)c1n[c]ccn1 + amino radical, [NH2] | 446.1 |
| C-H | [CH2]C(C)c1nccc(N)n1 + hydrogen atom, [H] | 428.3 |
| C-H | C[C](C)c1nccc(N)n1 + hydrogen atom, [H] | 361.9 |
| C-H | CC(C)c1n[c]cc(N)n1 + hydrogen atom, [H] | 446.4 |
| C-H | CC(C)c1nc[c]c(N)n1 + hydrogen atom, [H] | 478.0 |
| N-H | CC(C)c1nccc([NH])n1 + hydrogen atom, [H] | 418.0 |

## C#CC1CC(S)OC1=O

| bond | radicals formed | bond dissociation enthalpy (kJ/mol) |
| --- | --- | --- |
| C-C | [C]#C + O=C1[CH]CC(S)O1 | 489.2 |
| C-S | C#CC1C[CH]OC1=O + sulfanyl radical, [SH] | 305.6 |
| C-H | [C]#CC1CC(S)OC1=O + hydrogen atom, [H] | 560.5 |
| C-H | C#C[C]1CC(S)OC1=O + hydrogen atom, [H] | 350.8 |
| C-H | C#CC1[CH]C(S)OC1=O + hydrogen atom, [H] | 418.6 |
| C-H | C#CC1C[C](S)OC1=O + hydrogen atom, [H] | 394.7 |
| S-H | C#CC1CC([S])OC1=O + hydrogen atom, [H] | 370.3 |

## CC(=O)Nc1cc(-c2ccc(F)cc2)no1

| bond | radicals formed | bond dissociation enthalpy (kJ/mol) |
| --- | --- | --- |
| C-C | methyl radical, [CH3] + O=[C]Nc1cc(-c2ccc(F)cc2)no1 | 378.2 |
| C-N | acetyl radical, C[C]=O + [NH]c1cc(-c2ccc(F)cc2)no1 | 329.8 |
| C-N | CC([NH])=O + Fc1ccc(-c2c[c]on2)cc1 | 494.2 |
| C-C | CC(=O)Nc1c[c]no1 + Fc1cc[c]cc1 | 518.7 |
| C-F | CC(=O)Nc1cc(-c2cc[c]cc2)no1 + fluorine atom, [F] | 530.2 |
| C-H | [CH2]C(=O)Nc1cc(-c2ccc(F)cc2)no1 + hydrogen atom, [H] | 409.2 |
| N-H | CC(=O)[N]c1cc(-c2ccc(F)cc2)no1 + hydrogen atom, [H] | 394.0 |
| C-H | CC(=O)Nc1[c]c(-c2ccc(F)cc2)no1 + hydrogen atom, [H] | 510.5 |
| C-H | CC(=O)Nc1cc(-c2[c]cc(F)cc2)no1 + hydrogen atom, [H] | 473.5 |
| C-H | CC(=O)Nc1cc(-c2c[c]c(F)cc2)no1 + hydrogen atom, [H] | 482.1 |

## C#Cc1cscc1S

| bond | radicals formed | bond dissociation enthalpy (kJ/mol) |
| --- | --- | --- |
| C-C | [C]#C + Sc1[c]csc1 | 602.3 |
| C-S | C#Cc1[c]csc1 + sulfanyl radical, [SH] | 384.0 |
| C-H | [C]#Cc1cscc1S + hydrogen atom, [H] | 537.0 |
| C-H | C#Cc1[c]scc1S + hydrogen atom, [H] | 496.9 |
| C-H | C#Cc1cs[c]c1S + hydrogen atom, [H] | 497.1 |
| S-H | C#Cc1cscc1[S] + hydrogen atom, [H] | 335.2 |

## COCC(=O)OC(=O)CC1CO1

| bond | radicals formed | bond dissociation enthalpy (kJ/mol) |
| --- | --- | --- |
| C-O | methyl radical, [CH3] + [O]CC(=O)OC(=O)CC1CO1 | 353.1 |
| C-O | methoxy radical, C[O] + [CH2]C(=O)OC(=O)CC1CO1 | 332.3 |
| C-C | [CH2]OC + O=[C]OC(=O)CC1CO1 | 357.0 |
| C-O | COC[C]=O + [O]C(=O)CC1CO1 | 378.5 |
| C-O | COCC([O])=O + O=[C]CC1CO1 | 384.9 |
| C-C | COCC(=O)O[C]=O + [CH2]C1CO1 | 368.7 |
| C-C | [CH2]C(=O)OC(=O)COC + [CH]1CO1 | 384.4 |
| C-H | [CH2]OCC(=O)OC(=O)CC1CO1 + hydrogen atom, [H] | 408.6 |
| C-H | CO[CH]C(=O)OC(=O)CC1CO1 + hydrogen atom, [H] | 359.4 |
| C-H | COCC(=O)OC(=O)[CH]C1CO1 + hydrogen atom, [H] | 387.9 |
| C-H | COCC(=O)OC(=O)C[C]1CO1 + hydrogen atom, [H] | 434.4 |
| C-H | COCC(=O)OC(=O)CC1[CH]O1 + hydrogen atom, [H] | 431.5 |

## [N-]=[N+]=CC(=O)COC(F)(F)F

| bond | radicals formed | bond dissociation enthalpy (kJ/mol) |
| --- | --- | --- |
| C-C | [CH]=[N+]=[N-] + O=[C]COC(F)(F)F | 371.1 |
| C-C | [N-]=[N+]=C[C]=O + [CH2]OC(F)(F)F | 331.5 |
| C-O | [CH2]C(=O)C=[N+]=[N-] + [O]C(F)(F)F | 369.7 |
| C-O | [N-]=[N+]=CC(=O)C[O] + F[C](F)F | 426.6 |
| C-F | [N-]=[N+]=CC(=O)CO[C](F)F + fluorine atom, [F] | 543.6 |
| C-H | [N-]=[N+]=[C]C(=O)COC(F)(F)F + hydrogen atom, [H] | 437.1 |
| C-H | [N-]=[N+]=CC(=O)[CH]OC(F)(F)F + hydrogen atom, [H] | 383.4 |

## CCOCNC(C)=O

| bond | radicals formed | bond dissociation enthalpy (kJ/mol) |
| --- | --- | --- |
| C-C | methyl radical, [CH3] + [CH2]OCNC(C)=O | 373.3 |
| C-O | ethyl radical, [CH2]C + CC(=O)NC[O] | 362.3 |
| C-O | CC[O] + [CH2]NC(C)=O | 346.8 |
| C-N | [CH2]OCC + CC([NH])=O | 400.8 |
| C-N | CCOC[NH] + acetyl radical, C[C]=O | 405.0 |
| C-C | CCOCN[C]=O + methyl radical, [CH3] | 369.0 |
| C-H | [CH2]COCNC(C)=O + hydrogen atom, [H] | 428.6 |
| C-H | C[CH]OCNC(C)=O + hydrogen atom, [H] | 399.3 |
| C-H | CCO[CH]NC(C)=O + hydrogen atom, [H] | 396.0 |
| N-H | CCOC[N]C(C)=O + hydrogen atom, [H] | 454.2 |
| C-H | [CH2]C(=O)NCOCC + hydrogen atom, [H] | 411.8 |

## C=CCNC(=O)C[N+](=O)[O-]

| bond | radicals formed | bond dissociation enthalpy (kJ/mol) |
| --- | --- | --- |
| C-C | vinyl radical, [CH]=C + [CH2]NC(=O)C[N+](=O)[O-] | 392.8 |
| C-N | allyl radical, [CH2]C=C + [NH]C(=O)C[N+](=O)[O-] | 352.1 |
| C-N | C=CC[NH] + O=[C]C[N+](=O)[O-] | 419.8 |
| C-C | C=CCN[C]=O + [CH2][N+](=O)[O-] | 357.9 |
| C-H | [CH]=CCNC(=O)C[N+](=O)[O-] + hydrogen atom, [H] | 466.7 |
| C-H | C=[C]CNC(=O)C[N+](=O)[O-] + hydrogen atom, [H] | 457.4 |
| C-H | C=C[CH]NC(=O)C[N+](=O)[O-] + hydrogen atom, [H] | 334.1 |
| N-H | C=CC[N]C(=O)C[N+](=O)[O-] + hydrogen atom, [H] | 462.1 |
| C-H | C=CCNC(=O)[CH][N+](=O)[O-] + hydrogen atom, [H] | 401.8 |
| C-N | [CH2]C(=O)NCC=C + O=[N+][O-] | 231.8 |